Conformers, calculated (isolated molecules, atoms numbered as in the SMILES, hydrogens last, ±0.1 kcal/mol):

C=CCC(=O)CCC(=O)NC(C)=O

conformer: shape, ΔE (kcal/mol)
- 1: C1-C2-C3-C4 -119°; C2-C3-C4-O5 -102°; C3-C4-C6-C7 -169°; C4-C6-C7-C8 65°; C6-C7-C8-O9 21°, 0.00
- 2: C1-C2-C3-C4 126°; C2-C3-C4-O5 -4°; C3-C4-C6-C7 149°; C4-C6-C7-C8 -65°; C6-C7-C8-O9 -3°, 0.41
- 3: C1-C2-C3-C4 126°; C2-C3-C4-O5 -3°; C3-C4-C6-C7 147°; C4-C6-C7-C8 -65°; C6-C7-C8-O9 -3°, 0.46
- 4: C1-C2-C3-C4 -115°; C2-C3-C4-O5 -88°; C3-C4-C6-C7 179°; C4-C6-C7-C8 -68°; C6-C7-C8-O9 -14°, 0.64
- 5: C1-C2-C3-C4 9°; C2-C3-C4-O5 -102°; C3-C4-C6-C7 -178°; C4-C6-C7-C8 68°; C6-C7-C8-O9 15°, 0.75

C=CCC(=O)CCC(=O)OC

- 1: C1-C2-C3-C4 -129°; C2-C3-C4-O5 -15°; C3-C4-C6-C7 158°; C4-C6-C7-C8 -66°; C6-C7-C8-O9 -9°, 0.00
- 2: C1-C2-C3-C4 120°; C2-C3-C4-O5 105°; C3-C4-C6-C7 164°; C4-C6-C7-C8 -65°; C6-C7-C8-O9 -13°, 0.26
- 3: C1-C2-C3-C4 128°; C2-C3-C4-O5 -4°; C3-C4-C6-C7 158°; C4-C6-C7-C8 -65°; C6-C7-C8-O9 -10°, 0.36
- 4: C1-C2-C3-C4 114°; C2-C3-C4-O5 103°; C3-C4-C6-C7 -171°; C4-C6-C7-C8 67°; C6-C7-C8-O9 15°, 0.45
- 5: C1-C2-C3-C4 -114°; C2-C3-C4-O5 132°; C3-C4-C6-C7 -159°; C4-C6-C7-C8 65°; C6-C7-C8-O9 11°, 0.53

C=CCC(=O)CCC(=O)Oc1ccccc1

- 1: C1-C2-C3-C4 130°; C2-C3-C4-O5 15°; C3-C4-C6-C7 -161°; C4-C6-C7-C8 63°; C6-C7-C8-O9 14°, 0.00
- 2: C1-C2-C3-C4 -8°; C2-C3-C4-O5 98°; C3-C4-C6-C7 177°; C4-C6-C7-C8 -64°; C6-C7-C8-O9 -25°, 0.18
- 3: C1-C2-C3-C4 113°; C2-C3-C4-O5 -136°; C3-C4-C6-C7 165°; C4-C6-C7-C8 -63°; C6-C7-C8-O9 -18°, 0.49
- 4: C1-C2-C3-C4 118°; C2-C3-C4-O5 90°; C3-C4-C6-C7 167°; C4-C6-C7-C8 -55°; C6-C7-C8-O9 153°, 0.72
- 5: C1-C2-C3-C4 114°; C2-C3-C4-O5 91°; C3-C4-C6-C7 171°; C4-C6-C7-C8 178°; C6-C7-C8-O9 -3°, 1.39

C=CCC(=O)CCC(=O)[N+](=O)[O-]

- 1: C1-C2-C3-C4 -115°; C2-C3-C4-O5 -95°; C3-C4-C6-C7 -176°; C4-C6-C7-C8 -67°; C6-C7-C8-O9 -20°, 0.00
- 2: C1-C2-C3-C4 130°; C2-C3-C4-O5 13°; C3-C4-C6-C7 -170°; C4-C6-C7-C8 66°; C6-C7-C8-O9 12°, 0.04
- 3: C1-C2-C3-C4 -127°; C2-C3-C4-O5 -10°; C3-C4-C6-C7 177°; C4-C6-C7-C8 66°; C6-C7-C8-O9 24°, 0.33
- 4: C1-C2-C3-C4 -14°; C2-C3-C4-O5 101°; C3-C4-C6-C7 180°; C4-C6-C7-C8 -66°; C6-C7-C8-O9 -20°, 0.43
- 5: C1-C2-C3-C4 112°; C2-C3-C4-O5 93°; C3-C4-C6-C7 162°; C4-C6-C7-C8 38°; C6-C7-C8-O9 -137°, 0.53

C=CCC(=O)CCC(=O)[SiH3]

- 1: C1-C2-C3-C4 128°; C2-C3-C4-O5 15°; C3-C4-C6-C7 -154°; C4-C6-C7-C8 67°; C6-C7-C8-O9 3°, 0.00
- 2: C1-C2-C3-C4 118°; C2-C3-C4-O5 89°; C3-C4-C6-C7 178°; C4-C6-C7-C8 -60°; C6-C7-C8-O9 -57°, 0.30
- 3: C1-C2-C3-C4 113°; C2-C3-C4-O5 89°; C3-C4-C6-C7 173°; C4-C6-C7-C8 64°; C6-C7-C8-O9 43°, 0.35
- 4: C1-C2-C3-C4 114°; C2-C3-C4-O5 91°; C3-C4-C6-C7 175°; C4-C6-C7-C8 68°; C6-C7-C8-O9 29°, 0.40

C=CCC(=O)CCC(=O)[Si](C)(C)C

- 1: C1-C2-C3-C4 129°; C2-C3-C4-O5 14°; C3-C4-C6-C7 -167°; C4-C6-C7-C8 63°; C6-C7-C8-O9 24°, 0.00
- 2: C1-C2-C3-C4 -112°; C2-C3-C4-O5 -121°; C3-C4-C6-C7 146°; C4-C6-C7-C8 -64°; C6-C7-C8-O9 -2°, 0.00
- 3: C1-C2-C3-C4 -119°; C2-C3-C4-O5 -102°; C3-C4-C6-C7 -167°; C4-C6-C7-C8 66°; C6-C7-C8-O9 18°, 0.04
- 4: C1-C2-C3-C4 127°; C2-C3-C4-O5 -2°; C3-C4-C6-C7 148°; C4-C6-C7-C8 -65°; C6-C7-C8-O9 -3°, 0.09
- 5: C1-C2-C3-C4 115°; C2-C3-C4-O5 110°; C3-C4-C6-C7 -168°; C4-C6-C7-C8 66°; C6-C7-C8-O9 17°, 0.24